## Conformers (calculated, gas phase, atoms numbered as in the SMILES, hydrogens last, ±0.1 kcal/mol)

### C=COCC[C@@H]1CCCC[C@H]1COC1CCCCCCC1

conformer	shape	energy above the lowest (kcal/mol)
1	C1-C2-O3-C4 1°; C2-O3-C4-C5 79°; O3-C4-C5-C6 -167°; C4-C5-C6-C7 -55°; C10-C11-C12-O13 -61°; C5 on C6 equatorial; C12 on C11 equatorial	0.00
2	C1-C2-O3-C4 1°; C2-O3-C4-C5 179°; O3-C4-C5-C6 -56°; C4-C5-C6-C7 -51°; C10-C11-C12-O13 -56°; C5 on C6 equatorial; C12 on C11 equatorial	0.83
3	C1-C2-O3-C4 1°; C2-O3-C4-C5 180°; O3-C4-C5-C6 -56°; C4-C5-C6-C7 -53°; C10-C11-C12-O13 -157°; C5 on C6 equatorial; C12 on C11 equatorial	1.02
4	C1-C2-O3-C4 -163°; C2-O3-C4-C5 76°; O3-C4-C5-C6 174°; C4-C5-C6-C7 65°; C10-C11-C12-O13 -158°; C5 on C6 equatorial; C12 on C11 equatorial	1.08
5	C1-C2-O3-C4 0°; C2-O3-C4-C5 179°; O3-C4-C5-C6 -75°; C4-C5-C6-C7 70°; C10-C11-C12-O13 -160°; C5 on C6 equatorial; C12 on C11 equatorial	3.22

### CCOC(=O)c1cncc(C(=O)CC)c1

conformer	shape	energy above the lowest (kcal/mol)
1	C1-C2-O3-C4 -177°; C2-O3-C4-O5 0°; O3-C4-C6-C7 2°; C9-C10-C11-O12 1°; C10-C11-C13-C14 179°	0.00
2	C1-C2-O3-C4 -180°; C2-O3-C4-O5 0°; O3-C4-C6-C7 -179°; C9-C10-C11-O12 -180°; C10-C11-C13-C14 179°	0.03
3	C1-C2-O3-C4 83°; C2-O3-C4-O5 1°; O3-C4-C6-C7 2°; C9-C10-C11-O12 0°; C10-C11-C13-C14 -180°	0.11
4	C1-C2-O3-C4 -179°; C2-O3-C4-O5 0°; O3-C4-C6-C7 -1°; C9-C10-C11-O12 179°; C10-C11-C13-C14 -180°	0.27
5	C1-C2-O3-C4 -83°; C2-O3-C4-O5 -1°; O3-C4-C6-C7 -3°; C9-C10-C11-O12 180°; C10-C11-C13-C14 180°	0.38

### O=S(=O)(c1ncn[nH]1)c1nnc(S)[nH]1

conformer	shape	energy above the lowest (kcal/mol)
1	O1-S2-C4-N5 44°; O1-S2-C9-N10 173°; N11-C12-S13-H17 -1°	0.00
2	O1-S2-C4-N5 180°; O1-S2-C9-N10 40°; N11-C12-S13-H17 124°	1.35

### C=C[C@@H](N/C=C/CC)OC

conformer	shape	energy above the lowest (kcal/mol)
1	C1-C2-C3-N4 18°; C2-C3-N4-C5 -178°; C3-N4-C5-C6 -148°; C5-C6-C7-C8 114°; C2-C3-O9-C10 -69°	0.00
2	C1-C2-C3-N4 -141°; C2-C3-N4-C5 -174°; C3-N4-C5-C6 5°; C5-C6-C7-C8 121°; C2-C3-O9-C10 -80°	0.13
3	C1-C2-C3-N4 19°; C2-C3-N4-C5 -146°; C3-N4-C5-C6 15°; C5-C6-C7-C8 120°; C2-C3-O9-C10 171°	0.75
4	C1-C2-C3-N4 111°; C2-C3-N4-C5 -78°; C3-N4-C5-C6 -13°; C5-C6-C7-C8 115°; C2-C3-O9-C10 167°	0.93
5	C1-C2-C3-N4 114°; C2-C3-N4-C5 57°; C3-N4-C5-C6 -147°; C5-C6-C7-C8 115°; C2-C3-O9-C10 171°	1.16